# Bond strengths (calculated, gas phase, 298.15 K, some bonds left out, from a machine-learned potential, ±2 kJ/mol)

## CCCC(O)CC=O

bond,radicals formed,bond dissociation enthalpy (kJ/mol)
C-C,[CH3] + [CH2]CC(O)CC=O,372
C-C,[CH2]C + [CH2]C(O)CC=O,374
C-C,[CH2]CC + O=CC[CH]O,361
C-O,CCC[CH]CC=O + [OH],407
C-C,CCC[CH]O + [CH2]C=O,342
C-C,[CH2]C(O)CCC + [CH]=O,359
C-H,[CH2]CCC(O)CC=O + [H],425
C-H,C[CH]CC(O)CC=O + [H],413
C-H,CC[CH]C(O)CC=O + [H],419
C-H,CCC[C](O)CC=O + [H],392
O-H,CCCC([O])CC=O + [H],450
C-H,CCCC(O)[CH]C=O + [H],388
C-H,CCCC(O)C[C]=O + [H],375

## CC(C)COC(=O)NCCN

bond,radicals formed,bond dissociation enthalpy (kJ/mol)
C-C,[CH3] + C[CH]COC(=O)NCCN,374
C-C,C[CH]C + [CH2]OC(=O)NCCN,367
C-O,[CH2]C(C)C + NCCNC([O])=O,373
C-O,CC(C)C[O] + NCCN[C]=O,413
C-N,CC(C)CO[C]=O + [NH]CCN,425
C-N,CC(C)COC([NH])=O + [CH2]CN,409
C-C,[CH2]NC(=O)OCC(C)C + [CH2]N,325
C-N,[CH2]CNC(=O)OCC(C)C + [NH2],366
C-H,[CH2]C(C)COC(=O)NCCN + [H],427
C-H,C[C](C)COC(=O)NCCN + [H],406
C-H,CC(C)[CH]OC(=O)NCCN + [H],410
N-H,CC(C)COC(=O)[N]CCN + [H],452
C-H,CC(C)COC(=O)N[CH]CN + [H],387
C-H,CC(C)COC(=O)NC[CH]N + [H],391
N-H,CC(C)COC(=O)NCC[NH] + [H],417

## NC1CCCCC1O

bond,radicals formed,bond dissociation enthalpy (kJ/mol)
C-N,[NH2] + OC1[CH]CCCC1,376
C-O,NC1[CH]CCCC1 + [OH],415
N-H,[NH]C1CCCCC1O + [H],422
C-H,N[C]1CCCCC1O + [H],387
C-H,NC1[CH]CCCC1O + [H],416
C-H,NC1C[CH]CCC1O + [H],415
C-H,NC1CC[CH]CC1O + [H],415
C-H,NC1CCC[CH]C1O + [H],419
C-H,NC1CCCC[C]1O + [H],389
O-H,NC1CCCCC1[O] + [H],449

## COP(=O)(CCCCC(F)(F)F)OC

bond,radicals formed,bond dissociation enthalpy (kJ/mol)
C-O,[CH3] + COP([O])(=O)CCCCC(F)(F)F,378
O-P,C[O] + CO[P](=O)CCCCC(F)(F)F,458
C-P,CO[P](=O)OC + [CH2]CCCC(F)(F)F,383
C-C,[CH2]P(=O)(OC)OC + [CH2]CCC(F)(F)F,376
C-C,[CH2]CP(=O)(OC)OC + [CH2]CC(F)(F)F,374
C-C,[CH2]CCP(=O)(OC)OC + [CH2]C(F)(F)F,390
C-C,[CH2]CCCP(=O)(OC)OC + F[C](F)F,426
C-F,COP(=O)(CCCC[C](F)F)OC + [F],535
C-H,[CH2]OP(=O)(CCCCC(F)(F)F)OC + [H],414
C-H,COP(=O)([CH]CCCC(F)(F)F)OC + [H],414
C-H,COP(=O)(C[CH]CCC(F)(F)F)OC + [H],410
C-H,COP(=O)(CC[CH]CC(F)(F)F)OC + [H],414
C-H,COP(=O)(CCC[CH]C(F)(F)F)OC + [H],427

## C[Si](C)(C)c1ccc2[nH]nnc2c1Cl

bond,radicals formed,bond dissociation enthalpy (kJ/mol)
C-Si,[CH3] + C[Si](C)c1ccc2[nH]nnc2c1Cl,385
C-Si,C[Si](C)C + Clc1[c]ccc2[nH]nnc12,446
C-Cl,C[Si](C)(C)c1[c]c2nn[nH]c2cc1 + [Cl],401
C-H,[CH2][Si](C)(C)c1ccc2[nH]nnc2c1Cl + [H],424
C-H,C[Si](C)(C)c1[c]cc2[nH]nnc2c1Cl + [H],465
C-H,C[Si](C)(C)c1c[c]c2[nH]nnc2c1Cl + [H],477
N-H,C[Si](C)(C)c1ccc2c(c1Cl)N=N[N]2 + [H],431

## N#CC(O)C(O)CB(O)O

bond,radicals formed,bond dissociation enthalpy (kJ/mol)
C-C,[C]#N + O[CH]C(O)CB(O)O,476
C-O,N#C[CH]C(O)CB(O)O + [OH],366
C-C,N#C[CH]O + O[CH]CB(O)O,321
C-O,N#CC(O)[CH]CB(O)O + [OH],405
C-C,N#CC(O)[CH]O + [CH2]B(O)O,362
C-B,[CH2]C(O)C(O)C#N + O[B]O,446
B-O,N#CC(O)C(O)C[B]O + [OH],632
C-H,N#C[C](O)C(O)CB(O)O + [H],359
O-H,N#CC([O])C(O)CB(O)O + [H],454
C-H,N#CC(O)[C](O)CB(O)O + [H],400
O-H,N#CC(O)C([O])CB(O)O + [H],457
C-H,N#CC(O)C(O)[CH]B(O)O + [H],404
O-H,N#CC(O)C(O)CB([O])O + [H],486

## CCC1=CC1[Si](C)(C)C

bond,radicals formed,bond dissociation enthalpy (kJ/mol)
C-C,[CH3] + [CH2]C1=CC1[Si](C)(C)C,302
C-C,[CH2]C + C[Si](C)(C)C1[C]=C1,421
C-Si,CCC1=C[CH]1 + C[Si](C)C,370
C-Si,CCC1=CC1[Si](C)C + [CH3],384
C-H,[CH2]CC1=CC1[Si](C)(C)C + [H],427
C-H,C[CH]C1=CC1[Si](C)(C)C + [H],341
C-H,CCC1=[C]C1[Si](C)(C)C + [H],448
C-H,CCC1=C[C]1[Si](C)(C)C + [H],378
C-H,[CH2][Si](C)(C)C1C=C1CC + [H],423

## O=C(O)C(=O)CCC(=O)C(=O)O

bond,radicals formed,bond dissociation enthalpy (kJ/mol)
C-O,O=[C]C(=O)CCC(=O)C(=O)O + [OH],446
C-C,O=[C]O + O=[C]CCC(=O)C(=O)O,336
C-C,O=[C]C(=O)O + [CH2]CC(=O)C(=O)O,363
C-C,[CH2]C(=O)C(=O)O + [CH2]C(=O)C(=O)O,311
C-H,O=C(O)C(=O)[CH]CC(=O)C(=O)O + [H],384